## Reaction energies, calculated (gas phase, 298.15 K, ±0.6 kcal/mol)

{"reaction": "C1CSC2CCSC2C1 + ClCl ⇌ ClC1CCSC2CCSC12 + Cl", "type": "chlorination of a saturated carbon", "reaction_enthalpy_kcal_per_mol": -30.5, "gibbs_energy_of_reaction_kcal_per_mol": -29.9}
{"reaction": "C1CSC2CCSC2C1 + ClCl ⇌ ClC12CCSC1CCCS2 + Cl", "type": "chlorination of a saturated carbon", "reaction_enthalpy_kcal_per_mol": -30.3, "gibbs_energy_of_reaction_kcal_per_mol": -29.2}
{"reaction": "C1CSC2NCNC2C1 + ClCl ⇌ ClC12CCCSC1NCN2 + Cl", "type": "chlorination of a saturated carbon", "reaction_enthalpy_kcal_per_mol": -36.2, "gibbs_energy_of_reaction_kcal_per_mol": -35.5}
{"reaction": "C1CSC2NCNC2C1 + OO ⇌ O=S1CCCC2NCNC21 + O", "type": "oxidation of the sulfur atom with hydrogen peroxide", "reaction_enthalpy_kcal_per_mol": -50.7, "gibbs_energy_of_reaction_kcal_per_mol": -49.1}
{"reaction": "C1CSC2NCOC2C1 + ClCl ⇌ ClC1CSC2NCOC2C1 + Cl", "type": "chlorination of a saturated carbon", "reaction_enthalpy_kcal_per_mol": -30.1, "gibbs_energy_of_reaction_kcal_per_mol": -29.7}
{"reaction": "C1CSC2NCOC2C1 + ClCl ⇌ ClC1CCSC2NCOC12 + Cl", "type": "chlorination of a saturated carbon", "reaction_enthalpy_kcal_per_mol": -30.9, "gibbs_energy_of_reaction_kcal_per_mol": -30.3}